Computed tautomeric equilibria (gas phase, 298.15 K, ±2 kJ/mol)

tautomer A               tautomer B                 ΔH (A to B) (kJ/mol)  ΔG (A to B) (kJ/mol)  B at equilibrium (%)
C=CCC(=O)NCc1ccc(Cl)cc1  C=CC=C(O)NCc1ccc(Cl)cc1    83                    84                    <1
C=CCC(=O)NCc1ccc(Cl)cc1  C=CCC(O)=NCc1ccc(Cl)cc1    60                    62                    <1
NCCOC(=O)C(N)C=O         N=C(CO)C(=O)OCCN           17                    16                    <1
NCCOC(=O)C(N)C=O         NCCOC(=O)C(N)=CO           -4                    -5                    88
NCCOC(=O)C(N)C=O         N=C(C=O)C(O)OCCN           88                    91                    <1
CC(=O)NC1NC(=O)NC1=O     CC(=O)Nc1[nH]c(=O)[nH]c1O  87                    89                    <1
CC(=O)NC1NC(=O)NC1=O     CC(O)=NC1NC(=O)NC1=O       41                    47                    <1
CC(=O)NC1NC(=O)NC1=O     CC(O)=NC1NC(=O)N=C1O       123                   126                   <1
CC(=O)NC1NC(=O)NC1=O     C=C(O)NC1NC(=O)N=C1O       179                   183                   <1
C#CCCCOC(C)=O            C#CCCCOC(=C)O              107                   110                   <1
N#CCC(=O)OCCc1ccccc1     N#CC=C(O)OCCc1ccccc1       74                    75                    <1